# Bond dissociation enthalpy by substituent (calculated, isolated molecules, 298.15 K, from a machine-learned potential, ±0.5 kcal/mol)

substituent	molecule	product	bond dissociation enthalpy (kcal/mol)
methoxy	COc1ccc(Br)[nH]1	COc1c[c]c(Br)[nH]1 + [H]	120.3
cyclopropyl	Brc1ccc(C2CC2)[nH]1	Brc1[c]cc(C2CC2)[nH]1 + [H]	120.4
benzyl	Brc1ccc(Cc2ccccc2)[nH]1	Brc1[c]cc(Cc2ccccc2)[nH]1 + [H]	120.4
methylsulfinyl	CS(=O)c1ccc(Br)[nH]1	CS(=O)c1c[c]c(Br)[nH]1 + [H]	120.4
methyl	Cc1ccc(Br)[nH]1	Cc1c[c]c(Br)[nH]1 + [H]	120.5
4-methylphenyl	Cc1ccc(-c2ccc(Br)[nH]2)cc1	Cc1ccc(-c2c[c]c(Br)[nH]2)cc1 + [H]	120.5
bromo	Brc1ccc(Br)[nH]1	Brc1[c]cc(Br)[nH]1 + [H]	120.6
H	Brc1ccc[nH]1	Brc1[c]cc[nH]1 + [H]	120.6
acetamido	CC(=O)Nc1ccc(Br)[nH]1	CC(=O)Nc1c[c]c(Br)[nH]1 + [H]	120.7
acetoxy	CC(=O)Oc1ccc(Br)[nH]1	CC(=O)Oc1c[c]c(Br)[nH]1 + [H]	120.7
4-(trifluoromethyl)phenyl	FC(F)(F)c1ccc(-c2ccc(Br)[nH]2)cc1	FC(F)(F)c1ccc(-c2c[c]c(Br)[nH]2)cc1 + [H]	120.8
trifluoromethyl	FC(F)(F)c1ccc(Br)[nH]1	FC(F)(F)c1c[c]c(Br)[nH]1 + [H]	121.1